Bond lengths and angles, computed (gas phase, atoms numbered as in the SMILES, hydrogens last)

**C/C(=C\N)N(C)C**

bond: length (Å)
C1-C2: 1.502
C2=C3: 1.343
C3-N4: 1.415
C2-N5: 1.417
N5-C6: 1.445
N5-C7: 1.455

angle: value (degrees)
C1-C2-C3: 120.9
C1-C2-N5: 115.5
C3-C2-N5: 123.5
C2-C3-N4: 123.6
C2-N5-C6: 115.4
C2-N5-C7: 113.2
C6-N5-C7: 110.6

**CNC(=O)[C@H](CC=O)OC**

bond: length (Å)
C1-N2: 1.445
N2-C3: 1.346
C3=O4: 1.221
C3-C5: 1.526
C5-C6: 1.514
C6-C7: 1.502
C7=O8: 1.207
C5-O9: 1.416
O9-C10: 1.419

angle: value (degrees)
C1-N2-C3: 122.4
N2-C3-O4: 125.0
N2-C3-C5: 114.8
O4-C3-C5: 120.2
C3-C5-C6: 109.8
C3-C5-O9: 112.5
C6-C5-O9: 108.6
C5-C6-C7: 112.3
C6-C7-O8: 124.2
C5-O9-C10: 112.9